## Conformers (calculated, isolated molecules, atoms numbered as in the SMILES, hydrogens last, ±0.1 kcal/mol)

### COCC[C@H](C)OC(C)=O

conformer: shape, ΔE (kcal/mol)
1: C1-O2-C3-C4 -178°; O2-C3-C4-C5 63°; C3-C4-C5-C6 -177°; C4-C5-O7-C8 -157°; C5-O7-C8-C9 -180°, 0.00
2: C1-O2-C3-C4 -179°; O2-C3-C4-C5 -57°; C3-C4-C5-C6 -61°; C4-C5-O7-C8 -156°; C5-O7-C8-C9 -180°, 0.80
3: C1-O2-C3-C4 -179°; O2-C3-C4-C5 177°; C3-C4-C5-C6 -177°; C4-C5-O7-C8 -98°; C5-O7-C8-C9 -180°, 0.96
4: C1-O2-C3-C4 -180°; O2-C3-C4-C5 -76°; C3-C4-C5-C6 61°; C4-C5-O7-C8 -81°; C5-O7-C8-C9 180°, 1.42
5: C1-O2-C3-C4 -179°; O2-C3-C4-C5 -78°; C3-C4-C5-C6 59°; C4-C5-O7-C8 -154°; C5-O7-C8-C9 -178°, 1.61

### COc1ccc(CC(=O)O[C@H](C)C[N+](=O)[O-])cc1

1: C1-O2-C3-C4 3°; C5-C6-C7-C8 -79°; C6-C7-C8-O9 -95°; C7-C8-O10-C11 -169°; C8-O10-C11-C12 -85°, 0.00
2: C1-O2-C3-C4 180°; C5-C6-C7-C8 -93°; C6-C7-C8-O9 -94°; C7-C8-O10-C11 -174°; C8-O10-C11-C12 -161°, 1.25
3: C1-O2-C3-C4 -180°; C5-C6-C7-C8 74°; C6-C7-C8-O9 -98°; C7-C8-O10-C11 -174°; C8-O10-C11-C12 -162°, 1.29
4: C1-O2-C3-C4 179°; C5-C6-C7-C8 -79°; C6-C7-C8-O9 10°; C7-C8-O10-C11 -175°; C8-O10-C11-C12 -165°, 1.50
5: C1-O2-C3-C4 179°; C5-C6-C7-C8 80°; C6-C7-C8-O9 1°; C7-C8-O10-C11 -175°; C8-O10-C11-C12 -163°, 1.54

### COc1ccc(C[C@H](C)OC(=O)CCl)cc1

1: C1-O2-C3-C4 179°; C5-C6-C7-C8 103°; C6-C7-C8-C9 -72°; C7-C8-O10-C11 -80°; C8-O10-C11-O12 -1°, 0.00
2: C1-O2-C3-C4 -179°; C5-C6-C7-C8 -75°; C6-C7-C8-C9 -72°; C7-C8-O10-C11 -80°; C8-O10-C11-O12 -1°, 0.03
3: C1-O2-C3-C4 -179°; C5-C6-C7-C8 -74°; C6-C7-C8-C9 -70°; C7-C8-O10-C11 -79°; C8-O10-C11-O12 -4°, 0.05
4: C1-O2-C3-C4 0°; C5-C6-C7-C8 81°; C6-C7-C8-C9 -179°; C7-C8-O10-C11 -151°; C8-O10-C11-O12 -4°, 0.22
5: C1-O2-C3-C4 2°; C5-C6-C7-C8 -89°; C6-C7-C8-C9 -175°; C7-C8-O10-C11 -153°; C8-O10-C11-O12 -3°, 0.22